## Calculated enthalpies of isomers (isolated molecules, 298.15 K)

### C14H26N2O (±1.1 kJ/mol)

isomer: enthalpy above the lowest of these (kJ/mol)
C[C@@H]([C@@H]1[C@H]2CCCCC[C@H]2CN1CN)[C@@H]1CO1: 0
C[C@@H]([C@H]1[C@@H]2CCCCC[C@@H]2CN1CN)[C@@H]1CO1: 1
C[C@@H]([C@@H]1[C@H]2CCCCC[C@@H]2CN1CN)[C@@H]1CO1: 9
C[C@@H]([C@@H]1[C@@H]2CCCCC[C@H]2CN1CN)[C@H]1CO1: 13

### C12H10OS2 (±3 kJ/mol)

S=C(Cc1cccs1)Oc1ccccc1: 0
O=C[C@@H](/C=C/c1cccs1)c1cccs1: 45

### C11H16OS (±1 kJ/mol)

C=C[C@@H](S/C=C/C(C)=O)C1CCC1: 0
C=C[C@@H](S/C=C\C(C)=O)C1CCC1: 6

### C8H9ClS (±0.8 kJ/mol)

Cl[C@@H]1CC[C@H]1c1cccs1: 0
Cl[C@@H]1CC[C@@H]1c1cccs1: 10

### C11H16N2O2 (±1 kJ/mol)

c1cc(O[C@@]23CCCC[C@H]2CCN3)no1: 0
c1cc(O[C@@]23CCCC[C@@H]2CCN3)no1: 8

### C14H26OS (±1.1 kJ/mol)

CC(C)(C)[C@@H]1SCCCC[C@H]2CCOC[C@@H]21: 0
CC(C)(C)[C@@H]1SCCCC[C@@H]2CCOC[C@@H]21: 23
CC(C)(C)[C@@H]1SCCCC[C@@H]2CCOC[C@H]21: 25
CC(C)(C)[C@@H]1SCCCC[C@H]2CCOC[C@H]21: 30